Conformers (computed, gas phase, atoms numbered as in the SMILES, hydrogens last, ±0.4 kJ/mol)

CC#C/C=C/C=N/c1ccc(Cl)cc1:

conformer	shape	energy above the lowest (kJ/mol)
1	C4-C5-C6-N7 180°; C6-N7-C8-C9 -42°	0.0
2	C4-C5-C6-N7 -3°; C6-N7-C8-C9 -42°	9.8

CC#C/C=C/C=N\c1ccc(Cl)cc1:

conformer	shape	energy above the lowest (kJ/mol)
1	C4-C5-C6-N7 180°; C6-N7-C8-C9 -92°	0.0
2	C4-C5-C6-N7 180°; C6-N7-C8-C9 -92°	0.0
3	C4-C5-C6-N7 -24°; C6-N7-C8-C9 113°	16.2
4	C4-C5-C6-N7 24°; C6-N7-C8-C9 72°	16.2
5	C4-C5-C6-N7 -24°; C6-N7-C8-C9 -72°	16.2

CC#C/C=C\C=N\c1ccc(Cl)cc1:

conformer	shape	energy above the lowest (kJ/mol)
1	C4-C5-C6-N7 -179°; C6-N7-C8-C9 91°	0.0
2	C4-C5-C6-N7 -5°; C6-N7-C8-C9 -42°	12.1
3	C4-C5-C6-N7 -3°; C6-N7-C8-C9 141°	12.5

COC/C=C/[C@H](O)[S@](C)=O:

conformer	shape	energy above the lowest (kJ/mol)
1	C1-O2-C3-C4 180°; O2-C3-C4-C5 0°; C4-C5-C6-O7 3°; C5-C6-O7-H19 -86°; C5-C6-S8-C9 -162°; hydrogen bond O7-H···O10 1.93 Å	0.0
2	C1-O2-C3-C4 179°; O2-C3-C4-C5 -3°; C4-C5-C6-O7 10°; C5-C6-O7-H19 -166°; C5-C6-S8-C9 -78°; hydrogen bond O7-H···O10 2.19 Å	3.8
3	C1-O2-C3-C4 -178°; O2-C3-C4-C5 3°; C4-C5-C6-O7 -133°; C5-C6-O7-H19 -161°; C5-C6-S8-C9 -85°; hydrogen bond O7-H···O10 2.10 Å	4.5
4	C1-O2-C3-C4 -179°; O2-C3-C4-C5 1°; C4-C5-C6-O7 -126°; C5-C6-O7-H19 -84°; C5-C6-S8-C9 -165°; hydrogen bond O7-H···O10 1.98 Å	5.3
5	C1-O2-C3-C4 178°; O2-C3-C4-C5 127°; C4-C5-C6-O7 -126°; C5-C6-O7-H19 -84°; C5-C6-S8-C9 -166°; hydrogen bond O7-H···O10 1.97 Å	6.2